Computed proton affinities of C=CCOC(C=C)CCl (gas phase, 298.15 K, ±2 kJ/mol):

ion formed: atom, proton affinity (kJ/mol)
- C=CC[OH+]C(C=C)CCl: O, 843